## Geometry and vibrations of CS[C@@H]1[C@@H](CF)C[C@H]1C, C7H13FS, computed (gas phase, Å, at the energy minimum)

22
C7H13FS
C 0.46 0.13 0.55
C 0.41 0.63 -0.91
C -1.60 1.73 1.55
C -0.45 -1.06 0.14
H -0.43 1.32 -1.05
H -0.40 -2.36 1.85
H 0.88 -1.40 -1.56
C 0.00 -0.81 -1.32
H -1.65 2.23 0.58
H 1.46 -0.25 0.76
H 1.90 2.17 -0.96
H -0.83 -3.17 0.35
S 0.08 1.20 1.93
H -1.88 2.43 2.32
H 1.54 1.46 -2.55
H -2.30 0.89 1.57
C 1.65 1.25 -1.48
H -1.49 -0.77 0.24
F 2.72 0.38 -1.34
H 0.85 -2.70 0.65
C -0.19 -2.40 0.78
H -0.74 -0.91 -2.10

Vibrational wavenumbers, cm⁻¹: 53, 71, 101, 153, 179, 188, 206, 225, 255, 352, 408, 444, 518, 624, 715, 752, 827, 893, 910, 928, 961, 969, 976, 987, 1046, 1107, 1133, 1151, 1159, 1161, 1230, 1239, 1248, 1264, 1292, 1327, 1358, 1373, 1403, 1418, 1422, 1480, 1491, 1497, 1502, 1504, 1512, 3030, 3045, 3049, 3050, 3061, 3066, 3071, 3105, 3107, 3108, 3130, 3134, 3143
Zero-point energy: 5.152 eV
Entropy at 298.15 K (vibrations below 60 cm^-1 counted as 60): 426.5 J/(mol K)
Rotational constants (GHz): 1.570, 1.042, 0.783